# Enthalpies of homolysis (computed, gas phase, 298.15 K, ±0.6 kcal/mol)

## COS(=O)(=O)c1cccc(C)c1

bond: radicals formed | enthalpy of homolysis (kcal/mol)
C-O: [CH3] + Cc1cccc(S([O])(=O)=O)c1 | 86.7
O-S: C[O] + Cc1cccc([S](=O)=O)c1 | 80.3
C-S: CO[S](=O)=O + Cc1c[c]ccc1 | 89.0
C-C: COS(=O)(=O)c1c[c]ccc1 + [CH3] | 104.2
C-H: [CH2]OS(=O)(=O)c1cccc(C)c1 + [H] | 100.5
C-H: COS(=O)(=O)c1[c]ccc(C)c1 + [H] | 115.0
C-H: COS(=O)(=O)c1c[c]cc(C)c1 + [H] | 113.2
C-H: COS(=O)(=O)c1cc[c]c(C)c1 + [H] | 112.8
C-H: [CH2]c1cccc(S(=O)(=O)OC)c1 + [H] | 90.0
C-H: COS(=O)(=O)c1[c]c(C)ccc1 + [H] | 114.6

## COS(=O)(=O)c1cccc(C2CC2)c1

C-O: [CH3] + [O]S(=O)(=O)c1cccc(C2CC2)c1 | 85.6
O-S: C[O] + O=[S](=O)c1cccc(C2CC2)c1 | 79.4
C-S: CO[S](=O)=O + [c]1cccc(C2CC2)c1 | 88.3
C-C: COS(=O)(=O)c1c[c]ccc1 + [CH]1CC1 | 112.9
C-H: [CH2]OS(=O)(=O)c1cccc(C2CC2)c1 + [H] | 100.6
C-H: COS(=O)(=O)c1[c]ccc(C2CC2)c1 + [H] | 115.1
C-H: COS(=O)(=O)c1c[c]cc(C2CC2)c1 + [H] | 113.1
C-H: COS(=O)(=O)c1cc[c]c(C2CC2)c1 + [H] | 112.1
C-H: COS(=O)(=O)c1cccc([C]2CC2)c1 + [H] | 97.0
C-H: COS(=O)(=O)c1cccc(C2[CH]C2)c1 + [H] | 108.2
C-H: COS(=O)(=O)c1[c]c(C2CC2)ccc1 + [H] | 113.2

## COS(=O)(=O)c1cccc(C=O)c1

C-O: [CH3] + [O]S(=O)(=O)c1cccc(C=O)c1 | 87.2
O-S: C[O] + O=Cc1cccc([S](=O)=O)c1 | 80.6
C-S: CO[S](=O)=O + O=Cc1c[c]ccc1 | 87.8
C-C: COS(=O)(=O)c1c[c]ccc1 + [CH]=O | 98.5
C-H: [CH2]OS(=O)(=O)c1cccc(C=O)c1 + [H] | 100.6
C-H: COS(=O)(=O)c1[c]ccc(C=O)c1 + [H] | 114.9
C-H: COS(=O)(=O)c1c[c]cc(C=O)c1 + [H] | 113.5
C-H: COS(=O)(=O)c1cc[c]c(C=O)c1 + [H] | 115.1
C-H: COS(=O)(=O)c1cccc([C]=O)c1 + [H] | 91.7
C-H: COS(=O)(=O)c1[c]c(C=O)ccc1 + [H] | 115.5

## COS(=O)(=O)c1cccc(CC(=O)O)c1

C-O: [CH3] + [O]S(=O)(=O)c1cccc(CC(=O)O)c1 | 88.1
O-S: C[O] + O=C(O)Cc1cccc([S](=O)=O)c1 | 81.4
C-S: CO[S](=O)=O + O=C(O)Cc1c[c]ccc1 | 89.9
C-C: COS(=O)(=O)c1c[c]ccc1 + [CH2]C(=O)O | 99.6
C-C: [CH2]c1cccc(S(=O)(=O)OC)c1 + O=[C]O | 80.6
C-O: COS(=O)(=O)c1cccc(C[C]=O)c1 + [OH] | 109.5
C-H: [CH2]OS(=O)(=O)c1cccc(CC(=O)O)c1 + [H] | 101.4
C-H: COS(=O)(=O)c1[c]ccc(CC(=O)O)c1 + [H] | 115.4
C-H: COS(=O)(=O)c1c[c]cc(CC(=O)O)c1 + [H] | 113.4
C-H: COS(=O)(=O)c1cc[c]c(CC(=O)O)c1 + [H] | 113.1
C-H: COS(=O)(=O)c1cccc([CH]C(=O)O)c1 + [H] | 86.6
O-H: COS(=O)(=O)c1cccc(CC([O])=O)c1 + [H] | 110.1
C-H: COS(=O)(=O)c1[c]c(CC(=O)O)ccc1 + [H] | 114.5